Vibrations, computed (isolated molecules, harmonic):

**CC[C@@]12[C@@H](CC[C@@H](Br)C[C@H]1OC(F)(F)F)CC[C@H]2NC, C14H23BrF3NO**

Harmonic vibrations (cm^-1): 20, 29, 52, 67, 70, 102, 104, 136, 160, 179, 187, 201, 225, 240, 250, 268, 279, 287, 298, 340, 374, 394, 407, 427, 442, 451, 472, 483, 519, 538, 619, 627, 639, 645, 700, 742, 770, 786, 837, 848, 857, 874, 883, 895, 925, 946, 967, 1004, 1009, 1015, 1026, 1042, 1053, 1072, 1079, 1090, 1108, 1121, 1131, 1134, 1160, 1164, 1176, 1182, 1193, 1207, 1222, 1245, 1251, 1258, 1272, 1296, 1307, 1311, 1324, 1326, 1329, 1343, 1350, 1368, 1371, 1381, 1382, 1396, 1404, 1405, 1426, 1446, 1460, 1486, 1490, 1494, 1498, 1502, 1506, 1509, 1513, 1518, 1530, 1537, 2974, 2986, 3017, 3029, 3032, 3048, 3051, 3053, 3070, 3073, 3078, 3080, 3085, 3088, 3091, 3099, 3103, 3120, 3123, 3130, 3140, 3149, 3589
Zero-point energy: 9.993 eV
Entropy at 298.15 K (vibrations below 60 cm^-1 counted as 60): 608.9 J/(mol K)
Rotational constants (GHz): 0.340, 0.199, 0.156

**CC[C@@]12[C@@H](CC[C@H](Br)C[C@@H]1OC(F)(F)F)CC[C@@H]2NC, C14H23BrF3NO**

Harmonic vibrations (cm^-1): 34, 40, 50, 63, 75, 84, 110, 116, 148, 154, 195, 201, 208, 226, 242, 255, 262, 277, 315, 329, 355, 363, 410, 435, 450, 486, 491, 526, 539, 558, 603, 614, 635, 672, 677, 725, 733, 767, 787, 839, 855, 869, 887, 918, 942, 964, 977, 996, 1010, 1012, 1036, 1044, 1056, 1068, 1082, 1095, 1112, 1114, 1145, 1148, 1159, 1176, 1178, 1190, 1196, 1219, 1225, 1249, 1254, 1260, 1266, 1275, 1286, 1313, 1321, 1324, 1334, 1345, 1356, 1364, 1375, 1383, 1388, 1390, 1400, 1406, 1420, 1429, 1461, 1490, 1491, 1493, 1494, 1502, 1506, 1509, 1512, 1518, 1523, 1528, 2937, 2958, 3013, 3035, 3043, 3053, 3058, 3062, 3064, 3076, 3080, 3081, 3092, 3094, 3100, 3104, 3108, 3113, 3117, 3127, 3131, 3141, 3547
Zero-point energy: 9.982 eV
Entropy at 298.15 K (vibrations below 60 cm^-1 counted as 60): 614.6 J/(mol K)
Rotational constants (GHz): 0.300, 0.208, 0.163

**CC(=S)OCS(C)(=O)=O, C4H8O3S2**

Harmonic vibrations (cm^-1): 37, 74, 87, 108, 199, 208, 232, 294, 330, 346, 410, 458, 512, 532, 570, 700, 717, 796, 934, 968, 976, 1004, 1038, 1105, 1178, 1232, 1264, 1306, 1349, 1362, 1392, 1408, 1443, 1454, 1459, 1484, 1488, 3053, 3064, 3082, 3122, 3160, 3168, 3185, 3186
Zero-point energy: 3.439 eV
Entropy at 298.15 K (vibrations below 60 cm^-1 counted as 60): 426.5 J/(mol K)
Rotational constants (GHz): 2.235, 0.742, 0.664

**CC(=O)Nc1ccc(O)cc1S, C8H9NO2S**

Harmonic vibrations (cm^-1): 34, 39, 68, 140, 161, 172, 200, 226, 305, 318, 333, 382, 426, 444, 484, 508, 568, 589, 645, 664, 703, 719, 828, 854, 866, 915, 942, 979, 989, 1023, 1058, 1074, 1155, 1196, 1242, 1261, 1301, 1322, 1334, 1407, 1460, 1479, 1498, 1506, 1574, 1640, 1660, 1755, 2673, 3056, 3136, 3156, 3180, 3207, 3253, 3588, 3845
Zero-point energy: 4.311 eV
Entropy at 298.15 K (vibrations below 60 cm^-1 counted as 60): 459.2 J/(mol K)
Rotational constants (GHz): 1.250, 0.549, 0.384

**CSC[C@@H](CC=O)c1ccco1, C9H12O2S**

Harmonic vibrations (cm^-1): 51, 68, 73, 93, 111, 140, 156, 202, 212, 219, 277, 313, 427, 447, 610, 616, 677, 709, 723, 747, 758, 807, 821, 879, 897, 899, 911, 942, 962, 975, 1006, 1031, 1081, 1103, 1108, 1174, 1185, 1214, 1246, 1270, 1296, 1311, 1351, 1360, 1391, 1417, 1422, 1452, 1458, 1473, 1496, 1551, 1647, 1780, 2929, 3025, 3044, 3048, 3061, 3084, 3122, 3135, 3148, 3259, 3269, 3292
Zero-point energy: 5.267 eV
Entropy at 298.15 K (vibrations below 60 cm^-1 counted as 60): 472.4 J/(mol K)
Rotational constants (GHz): 1.015, 0.656, 0.455

**C=Cc1c(F)cccc1Cc1ccccc1, C15H13F**

Harmonic vibrations (cm^-1): 22, 42, 54, 74, 132, 184, 237, 243, 265, 289, 332, 392, 410, 457, 463, 485, 540, 554, 573, 627, 636, 657, 695, 711, 748, 774, 794, 827, 837, 861, 905, 915, 946, 949, 983, 989, 998, 1006, 1019, 1028, 1051, 1077, 1094, 1103, 1173, 1177, 1199, 1202, 1219, 1223, 1268, 1283, 1307, 1327, 1344, 1353, 1373, 1456, 1484, 1490, 1506, 1507, 1532, 1620, 1632, 1652, 1658, 1678, 3039, 3082, 3161, 3167, 3172, 3177, 3180, 3187, 3195, 3201, 3207, 3218, 3259
Zero-point energy: 6.378 eV
Entropy at 298.15 K (vibrations below 60 cm^-1 counted as 60): 483.8 J/(mol K)
Rotational constants (GHz): 0.949, 0.342, 0.298